# Calculated reaction enthalpies from bond strengths (isolated molecules, 298.15 K, bond dissociation enthalpies in kJ/mol, from a machine-learned potential, ±2 kJ/mol)

CS(=O)c1ccc(C2CC2)cc1 + OO → OC1CC1 + CS(=O)c1ccc(O)cc1
Broken: C-C in CS(=O)c1ccc(C2CC2)cc1 474, O-O in OO 210
Formed: C-O in OC1CC1 430, C-O in CS(=O)c1ccc(O)cc1 469
ΔH = 684 - 899 = -215 kJ/mol

CS(=O)c1ccc(CN)cc1 + Cl → NCCl + CS(=O)c1ccccc1
Broken: C-C in CS(=O)c1ccc(CN)cc1 401, Cl-H in Cl 431
Formed: C-Cl in NCCl 343, C-H in CS(=O)c1ccccc1 473
ΔH = 832 - 816 = 16 kJ/mol

CS(=O)c1ccc(Cc2ccccc2)cc1 + CCl → C + CS(=O)c1ccc(Cc2ccccc2)cc1Cl
Broken: H-C in CS(=O)c1ccc(Cc2ccccc2)cc1 471, C-Cl in CCl 350
Formed: H-C in C 438, C-Cl in CS(=O)c1ccc(Cc2ccccc2)cc1Cl 404
ΔH = 821 - 842 = -21 kJ/mol